**Tautomeric equilibria, computed (gas phase, 298.15 K, ±0.02 eV)**

tautomer A          tautomer B          ΔH (A to B) (eV)  ΔG (A to B) (eV)
N#CCC(=O)CC(O)CC#N  N#CC=C(O)CC(O)CC#N  0.145             0.183
N#CCC(=O)CC(O)CC#N  N#CCC(O)=CC(O)CC#N  0.407             0.418